# Calculated vibrations of C#CN1CCO[C@H](Cc2ccccc2)C1, C13H15NO (gas phase, harmonic)

Frequencies (harmonic, cm-1): 28, 42, 62, 98, 131, 156, 215, 255, 283, 332, 356, 384, 411, 438, 442, 470, 512, 535, 564, 597, 604, 629, 663, 712, 763, 801, 828, 860, 875, 896, 924, 931, 988, 1002, 1006, 1019, 1049, 1051, 1057, 1107, 1115, 1142, 1160, 1173, 1189, 1199, 1207, 1207, 1233, 1255, 1303, 1323, 1330, 1339, 1350, 1363, 1389, 1396, 1417, 1431, 1486, 1488, 1496, 1497, 1501, 1534, 1632, 1655, 2188, 2973, 2990, 2992, 3010, 3050, 3100, 3110, 3116, 3117, 3168, 3171, 3187, 3196, 3208, 3473
Zero-point energy: 663.6 kJ/mol
Entropy at 298.15 K (vibrations below 60 cm^-1 counted as 60): 480.8 J/(mol K)
Rotational constants (GHz): 1.034, 0.345, 0.287